## Enthalpies of homolysis, computed (gas phase, 298.15 K, ±0.02 eV)

### C=CC(N)CC1CCC1

bond  radicals formed           enthalpy of homolysis (eV)
C-C   C=C[CH]N + [CH2]C1CCC1    2.916
C-N   C=C[CH]CC1CCC1 + [NH2]    3.135
C-H   C=C[C](N)CC1CCC1 + [H]    3.329
C-C   [CH2]C(N)C=C + [CH]1CCC1  3.942
C-C   [CH]=C + N[CH]CC1CCC1     4.078
C-H   C=CC(N)C[C]1CCC1 + [H]    4.296
C-H   C=CC(N)[CH]C1CCC1 + [H]   4.303
C-H   C=CC(N)CC1C[CH]C1 + [H]   4.338
C-H   C=CC(N)CC1[CH]CC1 + [H]   4.362
N-H   C=CC([NH])CC1CCC1 + [H]   4.383
C-H   C=[C]C(N)CC1CCC1 + [H]    4.685
C-H   [CH]=CC(N)CC1CCC1 + [H]   4.821

### C=CCN(C)C(=O)C[N+](=O)[O-]

bond  radicals formed                       enthalpy of homolysis (eV)
C-N   [CH2]C(=O)N(C)CC=C + O=[N+][O-]       2.338
C-N   [CH2]C=C + C[N]C(=O)C[N+](=O)[O-]     3.316
C-C   C=CCN(C)[C]=O + [CH2][N+](=O)[O-]     3.557
C-H   C=C[CH]N(C)C(=O)C[N+](=O)[O-] + [H]   3.636
C-N   C=CC[N]C(=O)C[N+](=O)[O-] + [CH3]     3.939
C-N   C=CC[N]C + O=[C]C[N+](=O)[O-]         4.051
C-C   [CH]=C + [CH2]N(C)C(=O)C[N+](=O)[O-]  4.073
C-H   [CH2]N(CC=C)C(=O)C[N+](=O)[O-] + [H]  4.096
C-H   C=CCN(C)C(=O)[CH][N+](=O)[O-] + [H]   4.209
C-H   C=[C]CN(C)C(=O)C[N+](=O)[O-] + [H]    4.747
C-H   [CH]=CCN(C)C(=O)C[N+](=O)[O-] + [H]   4.818

### CC(C)CSSCc1cccs1

bond  radicals formed             enthalpy of homolysis (eV)
C-S   CC(C)CS[S] + [CH2]c1cccs1   1.972
C-S   [CH2]C(C)C + [S]SCc1cccs1   2.665
S-S   CC(C)C[S] + [S]Cc1cccs1     2.981
C-C   C[CH]C + [CH2]SSCc1cccs1    3.631
C-H   CC(C)CSS[CH]c1cccs1 + [H]   3.637
C-C   [CH3] + C[CH]CSSCc1cccs1    3.765
C-H   C[C](C)CSSCc1cccs1 + [H]    4.096
C-H   CC(C)[CH]SSCc1cccs1 + [H]   4.112
C-H   [CH2]C(C)CSSCc1cccs1 + [H]  4.408
C-C   [CH2]SSCC(C)C + [c]1cccs1   4.491
C-H   CC(C)CSSCc1[c]ccs1 + [H]    4.991
C-H   CC(C)CSSCc1c[c]cs1 + [H]    5.002
C-H   CC(C)CSSCc1cc[c]s1 + [H]    5.062

### CCC(O)CCl

bond  radicals formed       enthalpy of homolysis (eV)
C-C   [CH2]C + O[CH]CCl     3.717
C-Cl  [CH2]C(O)CC + [Cl]    3.756
C-C   CC[CH]O + [CH2]Cl     3.785
C-C   [CH3] + [CH2]C(O)CCl  3.933
C-H   CC[C](O)CCl + [H]     4.050
C-O   CC[CH]CCl + [OH]      4.145
C-H   CCC(O)[CH]Cl + [H]    4.310
C-H   C[CH]C(O)CCl + [H]    4.334
C-H   [CH2]CC(O)CCl + [H]   4.402
O-H   CCC([O])CCl + [H]     4.673